Computed conformers (gas phase, atoms numbered as in the SMILES, hydrogens last, ±0.004 eV):

**COC(=O)[C@H]1SCN[C@@H](C(C)(C)C)[C@H]1NCNC1CCCC1**

conformer	shape	relative energy (eV)
1	C1-O2-C3-O4 0°; O2-C3-C5-S6 -24°; N8-C9-C10-C11 176°; C9-C14-N15-C16 -146°; C14-N15-C16-N17 76°; C3 on C5 equatorial; C10 on C9 equatorial; N15 on C14 axial	0.000
2	C1-O2-C3-O4 0°; O2-C3-C5-S6 -179°; N8-C9-C10-C11 175°; C9-C14-N15-C16 -103°; C14-N15-C16-N17 -169°; C3 on C5 equatorial; C10 on C9 equatorial; N15 on C14 axial	0.128
3	C1-O2-C3-O4 2°; O2-C3-C5-S6 9°; N8-C9-C10-C11 -66°; C9-C14-N15-C16 -105°; C14-N15-C16-N17 -172°; C3 on C5 equatorial; C10 on C9 equatorial; N15 on C14 axial	0.146
4	C1-O2-C3-O4 -4°; O2-C3-C5-S6 -158°; N8-C9-C10-C11 172°; C9-C14-N15-C16 94°; C14-N15-C16-N17 72°; C3 on C5 equatorial; C10 on C9 equatorial; N15 on C14 axial	0.255
5	C1-O2-C3-O4 1°; O2-C3-C5-S6 108°; N8-C9-C10-C11 -66°; C9-C14-N15-C16 -171°; C14-N15-C16-N17 50°; hydrogen bond N8-H···O4 2.06 Å	0.286

**C[Si](C)(CCCO)c1ccccc1S(=O)(=O)c1cccnc1**

conformer	shape	relative energy (eV)
1	C1-Si2-C4-C5 -110°; Si2-C4-C5-C6 -156°; C4-C5-C6-O7 60°; C5-C6-O7-H35 39°; C1-Si2-C8-C9 0°; hydrogen bond O7-H···O16 2.25 Å	0.000
2	C1-Si2-C4-C5 -174°; Si2-C4-C5-C6 -79°; C4-C5-C6-O7 161°; C5-C6-O7-H35 -55°; C1-Si2-C8-C9 -29°; hydrogen bond O7-H···O15 2.22 Å	0.067
3	C1-Si2-C4-C5 171°; Si2-C4-C5-C6 91°; C4-C5-C6-O7 -58°; C5-C6-O7-H35 -56°; C1-Si2-C8-C9 -33°; hydrogen bond O7-H···O16 1.95 Å	0.092
4	C1-Si2-C4-C5 -71°; Si2-C4-C5-C6 -180°; C4-C5-C6-O7 -63°; C5-C6-O7-H35 65°; C1-Si2-C8-C9 15°	0.109
5	C1-Si2-C4-C5 -22°; Si2-C4-C5-C6 179°; C4-C5-C6-O7 64°; C5-C6-O7-H35 -62°; C1-Si2-C8-C9 126°	0.135

**Cc1cccc(NC(=O)CC=O)c1**

conformer	shape	relative energy (eV)
1	C5-C6-N7-C8 180°; C6-N7-C8-O9 -1°; N7-C8-C10-C11 1°; C8-C10-C11-O12 -1°; hydrogen bond N7-H···O12 1.90 Å	0.000
2	C5-C6-N7-C8 -180°; C6-N7-C8-O9 0°; N7-C8-C10-C11 -1°; C8-C10-C11-O12 1°; hydrogen bond N7-H···O12 1.89 Å	0.001
3	C5-C6-N7-C8 -1°; C6-N7-C8-O9 0°; N7-C8-C10-C11 1°; C8-C10-C11-O12 -1°; hydrogen bond N7-H···O12 1.90 Å	0.004
4	C5-C6-N7-C8 -180°; C6-N7-C8-O9 1°; N7-C8-C10-C11 -118°; C8-C10-C11-O12 133°	0.077
5	C5-C6-N7-C8 175°; C6-N7-C8-O9 2°; N7-C8-C10-C11 -125°; C8-C10-C11-O12 137°	0.078

**c1ccc(Nc2csnn2)cc1**

conformer	shape	relative energy (eV)
1	C3-C4-N5-C6 -153°; C4-N5-C6-C7 6°	0.000
2	C3-C4-N5-C6 5°; C4-N5-C6-C7 -178°	0.089